Geometry (calculated, isolated molecules, Å, at the energy minimum):

CN(C)C/C=C/C(=O)CC(F)(F)F, C8H12F3NO:

Rotational constants (GHz): 1.289, 0.388, 0.334

25
CN(C)C/C=C/C(=O)CC(F)(F)F
F 0.561 3.341 2.730
H -2.349 -0.542 0.055
C 0.904 -0.094 -2.165
H 2.025 -3.152 -1.460
H 0.565 0.746 -1.562
C -1.534 -0.158 0.656
H 2.614 -2.007 -2.670
F 0.386 2.448 0.778
H 0.986 -2.692 -2.827
C -0.297 2.750 1.891
H -0.093 0.861 2.805
C -0.907 1.529 2.534
H 0.538 -0.202 1.059
N 1.245 -1.220 -1.310
H 0.109 -0.349 -2.884
C 0.096 -1.640 -0.525
H 0.377 -2.551 0.010
C -1.945 0.854 1.644
H -1.417 1.862 3.434
C -0.284 -0.598 0.476
O -3.114 1.159 1.765
C 1.738 -2.327 -2.110
H -0.772 -1.886 -1.159
F -1.218 3.652 1.557
H 1.786 0.215 -2.721

CN(C)C/C=C\C(=O)CC(F)(F)F, C8H12F3NO:

Rotational constants (GHz): 1.767, 0.318, 0.304

25
CN(C)C/C=C\C(=O)CC(F)(F)F
C 0.549 -1.176 0.823
C 0.610 1.594 -3.225
H -2.403 -2.571 1.945
C 1.149 2.412 -1.059
C -1.406 -1.303 3.309
H 2.126 -0.154 -0.077
C 0.369 0.172 -1.329
F -2.036 -1.864 4.346
O -1.608 -1.479 -0.105
H -0.430 1.948 -3.162
C -1.384 -2.239 2.128
H 0.133 2.811 -0.909
H 1.179 -1.503 1.638
N 1.153 1.244 -1.924
H 0.639 0.725 -3.880
H -0.647 0.497 -1.060
H 1.214 2.383 -3.670
H 1.560 2.160 -0.083
C -0.862 -1.597 0.848
F -2.041 -0.163 3.024
F -0.175 -0.978 3.725
C 1.072 -0.400 -0.140
H 0.240 -0.620 -2.071
H -0.767 -3.094 2.404
H 1.766 3.194 -1.498

Fc1ccc([C@@H]2C[N@@]2Cc2ccccc2)cc1, C15H14FN:

Rotational constants (GHz): 0.782, 0.251, 0.219

31
Fc1ccc([C@@H]2C[N@@]2Cc2ccccc2)cc1
H -3.093 1.141 2.462
H -1.259 -1.459 -1.742
C 0.641 -1.523 1.662
C 1.141 0.800 -2.486
H 0.962 -2.973 -1.346
C 1.142 -0.871 -0.642
H 2.100 1.151 -2.130
C -1.333 -0.088 -3.394
H 1.726 -1.446 1.817
C 1.333 -2.348 -0.546
H -2.296 -0.408 -3.763
H 1.908 -0.270 -0.162
C -2.029 1.005 2.597
C 0.570 1.395 -3.606
C -0.031 -0.304 2.233
C 0.078 1.777 3.463
C 0.702 0.652 2.929
C -0.659 0.934 -4.039
C -0.747 -0.671 -2.278
H 2.216 -2.708 -0.031
H 1.058 2.201 -4.133
H 0.660 2.512 4.001
F -1.222 1.503 -5.120
C 0.494 -0.236 -1.816
C -1.290 1.954 3.299
H 0.299 -2.424 2.176
H -1.777 2.827 3.709
H -1.973 -0.849 1.513
C -1.404 -0.116 2.068
N 0.314 -1.677 0.248
H 1.769 0.518 3.055

Fc1ccc([C@@H]2C[N@]2Cc2ccccc2)cc1, C15H14FN:

Rotational constants (GHz): 0.625, 0.417, 0.287

31
Fc1ccc([C@@H]2C[N@]2Cc2ccccc2)cc1
H 1.593 -2.960 3.161
C 0.802 1.595 -2.606
H -0.608 -3.157 2.045
C 0.197 -2.618 1.566
H -0.979 -2.090 -0.150
C -2.975 1.399 -0.230
H -0.087 1.262 -3.129
C -1.619 1.120 1.756
C 1.014 -1.317 -0.303
H 0.492 1.296 1.469
H 3.041 -0.649 -0.150
C -1.819 1.617 -0.976
C -0.008 -2.024 0.325
H -1.909 1.827 -2.032
H -0.303 -0.597 -1.816
H 1.384 2.490 -0.684
C -2.849 1.150 1.122
H -1.565 0.919 2.816
N 1.442 0.632 -1.719
C 2.252 -1.211 0.331
C 0.777 -0.666 -1.641
C -0.480 1.337 0.995
C -0.561 1.579 -0.379
C 0.707 1.776 -1.137
C 2.458 -1.800 1.573
H 1.198 -1.279 -2.441
H 3.421 -1.708 2.057
C 1.432 -2.505 2.194
H 1.467 2.221 -3.184
H -3.955 1.427 -0.682
F -3.959 0.934 1.849

C=C[C@@](C)(OC(F)(F)F)N(C)c1ccc(C#N)o1, C11H11F3N2O2:

Rotational constants (GHz): 0.664, 0.289, 0.257

29
C=C[C@@](C)(OC(F)(F)F)N(C)c1ccc(C#N)o1
F 3.602 1.295 0.956
C 1.294 -2.148 -0.609
H -0.525 2.847 -0.627
H -0.001 -0.298 1.982
C -2.512 2.221 0.210
N -5.137 0.119 1.562
C 2.436 0.716 1.210
C -4.145 0.493 1.093
H -0.271 -2.167 -2.012
O 2.256 -0.261 0.318
H -3.067 3.130 0.355
H 1.544 -0.113 -2.288
C 0.923 -0.865 0.094
F 1.488 1.662 1.161
H 2.157 -2.654 -0.196
C -0.922 0.733 -0.278
F 2.473 0.277 2.473
C 0.852 0.610 -1.869
H 0.933 -1.802 2.004
H 0.132 0.900 -2.631
C 0.251 -1.193 1.417
O -1.991 0.041 0.202
C -1.194 2.070 -0.305
H -0.654 -1.758 1.223
C 0.594 -2.675 -1.608
H 1.418 1.489 -1.555
H 0.876 -3.625 -2.036
C -2.943 0.969 0.517
N 0.133 -0.013 -0.762

O=C(CO)c1cccc(O)c1, C8H8O3:

Rotational constants (GHz): 2.647, 0.627, 0.508

19
O=C(CO)c1cccc(O)c1
H 0.777 1.209 1.499
O -2.672 -2.413 -0.011
C -0.850 -0.067 2.064
H -0.818 -1.280 -1.603
C 2.047 1.593 -0.741
C 1.036 0.543 -1.156
C 0.073 0.462 1.166
O 1.038 0.155 -2.310
H -0.858 0.272 3.089
O 2.850 1.964 -1.821
C -1.755 -1.469 0.332
H 2.543 1.430 -2.567
H 2.657 1.187 0.072
H -2.483 -1.447 2.342
C -0.841 -0.951 -0.572
H 1.509 2.460 -0.346
C 0.075 0.016 -0.154
H -2.565 -2.634 -0.939
C -1.762 -1.028 1.655